Distorted molecules: computed positions (Å), displacements from the relaxed shape (Å), forces (eV/Å, ±0.009) and work on the way back, half of force times distance (eV); atoms in the order of the SMILES, hydrogens last

**CC(=O)NCC(=O)C(=O)C[SiH3]**

22
positions, displacements, forces, work
C 3.884 -1.306 -1.219 0.000 0.000 0.000 -0.050 0.205 -0.091 0.000
C 2.398 -1.440 -1.439 0.000 0.000 0.000 -0.038 -0.306 -0.339 0.000
O 1.927 -2.065 -2.373 0.000 0.000 0.000 -0.032 0.010 0.186 0.000
N 1.606 -0.823 -0.525 0.000 0.000 0.000 2.699 0.187 2.121 0.000
C 0.284 -1.003 -0.350 0.106 -0.121 0.285 -4.066 1.568 -7.083 1.320
C -0.444 -0.102 0.487 0.000 0.000 0.000 0.388 -0.517 1.850 0.000
O 0.202 0.470 1.336 0.000 0.000 0.000 0.075 1.461 0.788 0.000
C -1.980 -0.060 0.508 0.000 0.000 0.000 0.044 -0.089 -0.651 0.000
O -2.584 -0.653 -0.360 0.000 0.000 0.000 -0.060 -0.014 0.164 0.000
C -2.612 0.747 1.586 0.000 0.000 0.000 0.092 -0.012 0.049 0.000
Si -2.807 2.553 1.065 0.000 0.000 0.000 0.048 0.014 -0.020 0.000
H 4.332 -0.903 -2.124 0.000 0.000 0.000 0.022 -0.011 0.000 0.000
H 4.134 -0.668 -0.375 0.000 0.000 0.000 -0.003 -0.004 0.000 0.000
H 4.298 -2.298 -1.056 0.000 0.000 0.000 -0.034 -0.021 0.012 0.000
H 1.993 -0.301 0.241 0.000 0.000 0.000 0.647 0.052 -0.002 0.000
H -0.193 -1.909 -0.604 0.000 0.000 0.000 -0.101 -1.441 0.300 0.000
H -0.176 -0.480 -1.588 0.000 0.000 0.000 0.397 -1.066 2.727 0.000
H -1.993 0.734 2.482 0.000 0.000 0.000 -0.010 0.008 0.003 0.000
H -3.601 0.344 1.795 0.000 0.000 0.000 0.013 -0.014 -0.021 0.000
H -3.311 3.316 2.219 0.000 0.000 0.000 -0.005 -0.004 0.003 0.000
H -1.500 3.087 0.641 0.000 0.000 0.000 -0.016 -0.002 0.003 0.000
H -3.760 2.638 -0.054 0.000 0.000 0.000 -0.010 -0.005 0.002 0.000

Sum of the work: 1.320 eV. Energy above the relaxed shape: 1.742 eV

**COCC(=O)NCO**

17
positions, displacements, forces, work
C -1.219 1.066 2.525 0.035 0.078 0.046 -2.281 -4.958 -4.484 0.336
O -0.721 0.740 1.116 0.009 -0.008 -0.075 -0.264 0.562 2.591 0.101
C -0.330 -0.646 1.042 0.040 -0.046 0.023 -1.874 1.491 -1.992 0.095
C 0.237 -0.834 -0.403 0.037 -0.005 -0.040 0.254 -4.638 3.642 0.057
O 0.650 -1.993 -0.698 0.036 -0.062 -0.006 -0.576 2.278 -0.123 0.081
N 0.266 0.210 -1.140 0.046 -0.028 0.045 -0.322 3.711 -2.392 0.113
C 0.819 0.114 -2.476 -0.010 0.016 0.011 -0.077 -3.631 1.481 0.021
O 2.138 -0.222 -2.458 -0.067 -0.063 -0.038 2.620 -0.645 0.649 0.080
H -2.089 0.331 2.662 0.062 -0.058 0.008 0.703 1.284 -0.102 0.016
H -1.538 2.021 2.569 -0.028 -0.021 0.037 -0.671 3.049 0.031 0.022
H -0.559 0.740 3.209 -0.043 -0.016 -0.043 2.768 -0.424 2.286 0.105
H 0.363 -0.881 1.808 -0.026 0.026 0.062 0.871 -0.447 0.507 0.001
H -1.263 -1.246 1.135 -0.028 0.015 -0.001 0.769 -0.031 -0.031 0.011
H -0.038 1.149 -0.811 -0.040 0.011 -0.017 0.302 -1.562 0.091 0.015
H 0.355 -0.676 -3.030 0.041 0.030 -0.017 -1.152 -0.418 -0.056 0.029
H 0.691 0.967 -2.991 -0.010 -0.064 0.033 -0.286 3.174 -1.420 0.124
H 2.291 -1.090 -1.999 0.001 -0.054 0.031 -0.784 1.203 -0.678 0.043

Sum of the work: 1.250 eV. Energy above the relaxed shape: 1.237 eV

**C=CCCC(=O)C(F)F**

17
positions, displacements, forces, work
C -2.754 0.449 1.685 -0.115 -0.097 0.031 4.601 -0.215 -0.251 0.258
C -1.419 0.350 1.607 -0.094 0.016 -0.067 2.255 0.512 2.510 0.186
C -0.595 -0.574 0.778 0.008 0.007 0.041 -2.044 -0.691 -1.087 0.033
C 0.317 0.135 -0.119 -0.078 -0.048 0.003 5.682 -0.805 1.966 0.199
C 1.197 -0.646 -1.093 0.036 0.060 -0.034 -7.971 -4.126 6.955 0.385
O 1.061 -1.835 -1.209 0.021 0.071 -0.081 -0.026 -1.808 -0.043 0.063
C 2.036 -0.073 -1.894 -0.129 -0.054 0.095 11.011 5.381 -10.941 1.375
F 3.087 0.611 -1.323 0.000 -0.029 -0.079 -0.844 0.762 1.463 0.069
F 1.456 0.890 -2.810 -0.064 -0.012 -0.063 0.136 -1.567 1.847 0.053
H -3.051 1.165 2.296 0.060 -0.061 -0.053 -1.769 2.801 2.914 0.216
H -3.392 0.160 0.977 -0.115 0.122 0.035 -2.266 -1.803 -2.568 0.025
H -0.675 0.888 2.417 0.041 0.027 0.015 -2.345 -0.947 -1.814 0.074
H -0.075 -1.281 1.415 -0.007 0.069 0.117 0.043 -0.199 -0.079 0.012
H -1.297 -1.086 0.104 0.020 0.014 0.007 0.169 -0.531 0.428 0.001
H 1.103 0.729 0.456 -0.021 0.009 -0.036 -0.685 -0.646 -0.108 -0.006
H 0.007 0.877 -0.685 0.111 -0.072 0.035 -2.707 3.510 -2.561 0.321
H 2.808 -0.706 -2.595 0.142 0.028 0.042 -3.238 0.373 1.371 0.196

Sum of the work: 3.460 eV. Energy above the relaxed shape: 3.276 eV

**NBCCCO**

16
positions, displacements, forces, work
N -2.138 -1.263 0.234 -0.018 0.144 0.002 0.824 -4.455 -0.581 0.329
B -0.821 -1.812 -0.169 0.046 -0.095 0.119 -3.185 2.172 -1.370 0.258
C 0.283 -0.717 -0.186 -0.027 -0.047 0.103 2.157 1.161 -2.895 0.205
C 0.093 0.785 0.297 0.078 0.091 -0.028 -11.232 -5.652 -0.080 0.694
C 1.082 1.663 0.253 -0.141 0.050 -0.113 10.790 -0.313 -0.909 0.717
O 1.713 2.018 -1.105 -0.003 0.081 -0.180 -2.309 0.989 3.300 0.253
H -2.823 -2.037 0.347 0.062 0.019 0.111 0.304 1.308 -0.290 -0.006
H -2.448 -0.421 0.652 -0.101 0.090 0.028 0.393 0.634 0.380 -0.014
H -0.827 -2.832 -0.981 -0.115 -0.020 -0.242 0.190 1.107 1.986 0.262
H 0.470 -0.671 -1.541 -0.158 -0.117 -0.209 0.198 -0.278 3.972 0.414
H 1.153 -1.089 0.424 -0.017 0.039 0.207 -0.022 0.234 -1.250 0.125
H -0.479 0.569 1.388 -0.138 -0.001 0.035 1.916 1.298 -2.399 0.175
H -0.872 1.307 -0.376 -0.092 0.113 -0.142 2.314 -1.589 1.626 0.312
H 2.071 1.181 1.020 0.058 0.026 0.049 -2.186 0.872 -2.261 0.107
H 1.050 2.502 0.739 0.086 -0.064 -0.085 -1.216 4.918 2.270 0.306
H 1.940 1.156 -1.314 -0.072 0.032 0.025 1.063 -2.404 -1.501 0.095

Sum of the work: 4.234 eV. Energy above the relaxed shape: 4.601 eV